Bonds broken and formed (calculated, isolated molecules, 298.15 K, bond dissociation enthalpies in kJ/mol, from a machine-learned potential, ±3 kJ/mol)

CC(C)CC(=O)NCCc1ccccc1 + O (water) -> CC(C)CC(=O)O + NCCc1ccccc1; broken C-N in CC(C)CC(=O)NCCc1ccccc1 409.9, O-H in O (water) 496.4; formed C-O in CC(C)CC(=O)O 457.6, N-H in NCCc1ccccc1 419.8; ΔH 906.3 - 877.4 = 28.9 kJ/mol